Calculated positions (Å) and forces (eV/Å, ±0.009), distorted molecules. Atoms in the order of the SMILES, hydrogens last

CC/C=C/C=C\C=C\C(C)C:

Energy above the relaxed shape: 0.715 eV

29
positions, forces
C -2.068 -4.849 -0.876 3.468 0.786 0.384
C -2.105 -3.463 -1.530 -3.252 -0.083 0.207
C -0.825 -2.828 -1.725 1.642 -3.521 -2.772
C -0.399 -1.735 -1.199 0.325 3.215 2.303
C 0.916 -1.174 -1.343 1.786 -0.156 -1.649
C 1.433 -0.026 -0.850 -1.552 0.203 0.627
C 0.706 0.895 0.010 -0.327 0.331 0.740
C 1.234 2.034 0.517 0.925 -0.783 -0.705
C 0.578 2.980 1.457 -0.839 -0.483 0.365
C 0.414 4.350 0.850 3.288 -1.176 -3.111
C 1.338 3.071 2.783 -0.560 -1.160 0.515
H -2.993 -5.285 -0.724 -1.877 -0.739 0.044
H -1.402 -5.521 -1.457 -0.572 0.224 0.170
H -1.561 -4.763 0.115 -0.435 -0.056 -0.575
H -2.682 -3.587 -2.496 0.697 0.334 0.784
H -2.735 -2.784 -0.881 0.461 -0.647 -0.658
H -0.095 -3.408 -2.388 -0.913 0.764 0.821
H -1.073 -1.183 -0.534 0.081 -0.176 -0.206
H 1.599 -1.685 -2.069 -0.700 0.108 0.757
H 2.412 0.301 -1.095 0.799 -0.091 -0.350
H -0.315 0.625 0.314 0.380 0.141 -0.195
H 2.292 2.245 0.234 -0.766 0.066 0.246
H -0.447 2.606 1.661 0.479 -0.042 0.028
H -0.020 5.017 1.474 -1.416 2.043 1.993
H -0.125 4.301 -0.106 0.053 0.042 0.353
H 1.475 4.732 0.590 -1.586 -0.334 0.369
H 2.353 3.422 2.635 0.123 0.113 -0.008
H 1.377 2.064 3.295 0.014 1.080 -0.566
H 0.789 3.756 3.433 0.277 -0.006 0.086

Bond to hydrogen, length, relaxed length, force on H away from its neighbour:
C1–H12 1.034 1.088 1.998
C1–H13 1.110 1.090 -0.568
C1–H14 1.116 1.089 -0.712
C2–H15 1.132 1.093 -1.061
C2–H16 1.131 1.090 -1.023
C3–H17 1.144 1.087 -1.446
C4–H18 1.096 1.084 -0.263
C5–H19 1.120 1.085 -0.967
C6–H20 1.061 1.084 0.790
C7–H21 1.099 1.083 -0.442
C8–H22 1.115 1.088 -0.777
C9–H23 1.110 1.093 -0.423
C10–H24 1.011 1.091 3.185
C10–H25 1.099 1.089 -0.335
C10–H26 1.157 1.092 -1.647
C11–H27 1.084 1.091 0.153
C11–H28 1.130 1.089 -1.218
C11–H29 1.092 1.090 -0.092

Cc1ccc(-c2ccc(C)s2)cc1:

Energy above the relaxed shape: 1.105 eV

25
positions, forces
C 2.589 3.921 -0.134 -1.504 -0.726 0.883
C 1.635 2.648 -0.018 11.707 1.455 -8.723
C 2.107 1.578 -0.927 -1.944 -0.016 1.615
C 1.371 0.404 -0.900 0.930 0.443 -0.547
C 0.268 0.271 -0.050 -0.630 0.425 0.731
C -0.489 -0.983 -0.014 -0.001 0.003 -0.007
C -0.048 -2.250 -0.289 -0.016 0.025 -0.003
C -1.060 -3.238 -0.144 -0.013 -0.022 0.029
C -2.266 -2.724 0.240 0.007 -0.016 0.000
C -3.550 -3.451 0.478 0.014 0.017 -0.006
S -2.161 -1.015 0.420 -0.010 0.020 -0.011
C -0.078 1.358 0.754 -0.663 -1.329 -0.099
C 0.659 2.535 0.715 -7.438 -0.220 5.865
H 2.923 4.159 -1.143 -0.264 -0.328 -0.045
H 2.018 4.767 0.246 0.157 0.238 0.000
H 3.478 3.813 0.489 -0.105 -0.158 0.016
H 2.953 1.660 -1.598 -0.071 0.348 0.231
H 1.638 -0.412 -1.557 -0.014 -0.074 -0.017
H 0.974 -2.469 -0.557 0.023 -0.007 -0.017
H -0.901 -4.294 -0.305 -0.003 0.006 -0.008
H -3.376 -4.523 0.422 -0.001 -0.009 -0.012
H -3.961 -3.225 1.461 -0.003 0.000 0.009
H -4.302 -3.187 -0.266 0.004 -0.004 0.007
H -0.923 1.279 1.426 0.011 -0.048 -0.018
H 0.371 3.363 1.348 -0.172 -0.023 0.129

Bond to hydrogen, length, relaxed length, force on H away from its neighbour:
C1–H14 1.089 1.089 -0.111
C1–H15 1.089 1.089 0.103
C1–H16 1.091 1.091 -0.061
C3–H17 1.083 1.083 -0.172
C4–H18 1.081 1.081 0.063
C7–H19 1.079 1.079 0.027
C8–H20 1.080 1.080 -0.005
C10–H21 1.087 1.087 0.009
C10–H22 1.089 1.089 0.009
C10–H23 1.090 1.090 -0.009
C12–H24 1.083 1.083 -0.016
C13–H25 1.081 1.081 0.104

CC(=O)O[C@@H](C)c1ccc([N+](=O)[O-])cc1:

Energy above the relaxed shape: 1.831 eV

26
positions, forces
C 1.473 2.216 -2.753 -0.023 0.022 -0.001
C 0.533 1.136 -2.310 -0.013 0.005 -0.013
O -0.666 1.167 -2.403 0.013 0.001 0.005
O 1.211 0.099 -1.772 -0.002 -0.022 0.021
C 0.388 -0.969 -1.254 0.022 0.027 -0.002
C 1.287 -2.182 -1.154 0.031 -0.004 -0.001
C -0.202 -0.566 0.074 -0.030 -0.013 -0.067
C -1.581 -0.588 0.264 -0.002 0.029 0.114
C -2.132 -0.245 1.492 -0.077 -0.059 -0.181
C -1.277 0.129 2.515 -0.940 0.082 0.491
N -1.849 0.490 3.819 -3.585 0.061 1.027
O -1.073 0.809 4.707 -1.824 -0.412 -0.993
O -3.428 0.430 3.972 6.286 0.240 -0.598
C 0.100 0.177 2.354 0.116 0.022 0.046
C 0.630 -0.174 1.122 0.005 0.014 0.081
H 0.924 2.961 -3.317 0.012 -0.011 0.012
H 2.275 1.795 -3.352 0.011 -0.010 -0.009
H 1.921 2.677 -1.874 0.000 0.003 -0.001
H -0.421 -1.146 -1.961 -0.010 0.007 -0.002
H 0.720 -3.028 -0.771 -0.007 -0.014 0.002
H 2.120 -1.991 -0.480 -0.009 0.000 -0.006
H 1.684 -2.436 -2.135 -0.010 0.003 0.011
H -2.228 -0.858 -0.558 -0.016 -0.006 -0.015
H -3.197 -0.253 1.660 0.005 0.021 0.081
H 0.724 0.478 3.179 0.049 0.006 -0.009
H 1.701 -0.138 0.974 0.000 0.008 0.006

Bond to hydrogen, length, relaxed length, force on H away from its neighbour:
C1–H16 1.084 1.084 -0.020
C1–H17 1.086 1.086 0.017
C1–H18 1.089 1.089 0.000
C5–H19 1.089 1.089 0.008
C6–H20 1.088 1.088 0.015
C6–H21 1.088 1.088 -0.011
C6–H22 1.088 1.088 -0.014
C8–H23 1.080 1.080 0.022
C9–H24 1.078 1.078 0.008
C14–H25 1.077 1.077 0.023
C15–H26 1.082 1.082 -0.001

CC(C)[C@@H]1N[C@H]1[Si](C)(C)C:

Energy above the relaxed shape: 7.058 eV

29
positions, forces
C 0.462 1.915 -2.047 -6.230 0.269 -5.415
C -1.067 1.218 -1.808 3.460 3.744 3.494
C -1.587 0.781 -3.111 -4.047 -1.743 3.251
C -0.812 0.012 -0.880 7.393 4.757 -5.797
N -1.761 -0.124 -0.076 -8.310 -9.704 7.551
C -0.619 0.258 0.655 2.040 5.378 0.564
Si 0.648 -0.727 1.644 -2.180 2.248 0.416
C 2.353 0.061 1.543 -3.020 3.746 -0.275
C 0.619 -2.415 1.024 -3.331 -1.035 -1.585
C -0.004 -0.623 3.403 0.209 -1.373 -0.053
H 1.021 2.214 -1.269 1.456 1.180 2.928
H 0.004 2.864 -2.780 2.259 -2.389 1.937
H 0.980 1.166 -2.651 0.205 0.418 -0.181
H -1.730 2.181 -1.156 1.643 -3.244 -2.086
H -2.695 0.388 -2.761 2.524 0.169 -1.380
H -0.960 0.028 -3.520 0.191 -0.588 -0.690
H -1.827 1.583 -3.692 -0.148 1.954 -2.092
H -0.100 -0.650 -1.410 -0.869 -0.546 0.652
H -1.701 -1.339 0.284 -1.486 3.800 -1.464
H -0.762 1.497 1.061 0.691 -3.436 -1.353
H 2.195 1.375 1.754 0.839 -4.255 -0.124
H 2.928 -0.559 2.184 1.339 0.263 0.453
H 2.517 0.011 0.479 0.948 -0.163 -0.289
H 1.383 -2.890 1.514 1.446 -1.904 1.776
H -0.470 -2.963 1.130 2.951 1.206 -0.168
H 0.988 -2.491 0.001 -0.510 0.146 -0.357
H 0.764 -1.230 3.966 -0.815 1.233 0.283
H -0.996 -1.062 3.613 0.465 -0.309 -0.498
H -0.190 0.417 3.649 0.884 0.180 0.504

Bond to hydrogen, length, relaxed length, force on H away from its neighbour:
C1–H11 1.004 1.090 3.432
C1–H12 1.284 1.090 -3.678
C1–H13 1.093 1.093 -0.089
C2–H14 1.339 1.093 -4.163
C3–H15 1.227 1.090 -2.728
C3–H16 1.062 1.091 0.796
C3–H17 1.019 1.091 2.766
C4–H18 1.107 1.089 -0.544
N5–H19 1.269 1.014 -4.125
C6–H20 1.312 1.087 -3.740
C8–H21 1.340 1.091 -4.290
C8–H22 1.061 1.091 0.846
C8–H23 1.078 1.091 0.437
C9–H24 1.024 1.091 2.811
C9–H25 1.224 1.091 -3.181
C9–H26 1.090 1.090 0.152
C10–H27 1.129 1.091 -1.076
C10–H28 1.105 1.090 -0.389
C10–H29 1.085 1.091 0.135

NC(=O)CC=O:

Energy above the relaxed shape: 1.141 eV

11
positions, forces
N 1.100 -0.175 1.171 -0.497 -0.624 1.123
C 1.059 0.270 -0.104 -12.943 -6.890 7.546
O 1.890 0.721 -0.605 14.307 7.801 -8.755
C -0.241 0.044 -0.862 -0.805 -0.319 0.049
C -1.538 -0.128 -0.122 0.012 -0.008 -0.145
O -1.661 -0.368 1.057 -0.041 -0.012 0.031
H 0.242 -0.418 1.637 0.076 0.008 0.089
H 1.931 0.026 1.697 -0.042 0.004 0.013
H -0.348 0.859 -1.578 -0.004 0.014 0.017
H -0.112 -0.858 -1.470 0.002 0.015 0.025
H -2.435 -0.035 -0.755 -0.065 0.011 0.007

Bond to hydrogen, length, relaxed length, force on H away from its neighbour:
N1–H7 1.006 1.006 -0.026
N1–H8 1.004 1.004 -0.027
C4–H9 1.090 1.090 0.000
C4–H10 1.095 1.095 -0.026
C5–H11 1.102 1.102 0.050

CC#C[C@@H]1C[C@@H]1S(C)(=O)=O:

Energy above the relaxed shape: 1.049 eV

20
positions, forces
C -1.113 -0.464 3.114 -2.501 -1.825 0.873
C -0.293 -0.695 1.989 -0.137 0.143 -0.691
C 0.340 -0.848 0.987 1.402 -0.526 -1.233
C 1.178 -1.031 -0.176 1.302 0.651 -2.161
C 2.329 0.005 -0.565 -7.875 -0.593 0.493
C 0.965 -0.102 -1.438 2.560 -1.672 1.057
S -0.124 1.261 -1.488 1.057 -0.470 -3.247
C -1.670 0.441 -1.417 -1.350 2.346 1.081
O 0.064 1.850 -2.822 -0.631 -0.754 1.887
O 0.067 2.048 -0.337 -0.061 0.931 1.384
H -2.002 0.162 2.928 0.565 -0.078 -0.140
H -1.541 -1.468 3.473 0.675 1.397 -0.299
H -0.535 -0.046 3.885 0.539 0.588 1.234
H 1.456 -2.068 -0.560 -0.748 1.359 1.034
H 2.251 0.875 -0.012 0.443 1.518 1.135
H 3.163 -0.335 -0.945 4.024 -1.584 -1.883
H 1.043 -0.645 -2.395 -0.132 0.542 0.535
H -1.811 -0.164 -2.272 0.007 -0.810 -0.717
H -1.760 -0.055 -0.441 0.057 0.002 -0.483
H -2.416 1.305 -1.473 0.805 -1.165 0.139

Bond to hydrogen, length, relaxed length, force on H away from its neighbour:
C1–H11 1.103 1.088 -0.476
C1–H12 1.149 1.088 -1.566
C1–H13 1.050 1.088 1.436
C4–H14 1.140 1.081 -1.767
C5–H15 1.034 1.080 1.851
C5–H16 0.978 1.078 4.716
C6–H17 1.103 1.080 -0.740
C8–H18 1.057 1.087 1.043
C8–H19 1.098 1.087 -0.435
C8–H20 1.143 1.088 -1.413

C[Si](C)(C)COC(=N)CC=O:

Energy above the relaxed shape: 4.338 eV

26
positions, forces
C -2.367 0.040 1.305 2.046 0.417 -11.147
Si -0.877 -1.109 1.058 0.409 1.626 -1.935
C 0.406 -0.708 2.329 -0.349 1.544 -1.077
C -1.393 -2.861 1.096 0.370 -2.624 -2.231
C -0.028 -0.762 -0.733 1.362 -1.777 2.890
O 0.360 0.598 -0.851 -1.958 -0.961 3.765
C 0.809 1.082 -1.940 0.983 -10.268 -4.835
N 1.084 0.209 -2.915 -3.064 0.265 4.778
C 1.290 2.284 -1.746 -0.590 12.911 -4.345
C 2.263 2.643 -0.790 6.757 0.968 -0.153
O 3.393 3.239 -1.010 -4.837 -1.712 0.678
H -2.058 1.066 1.172 0.187 0.345 0.110
H -3.206 -0.115 0.364 2.158 0.177 2.868
H -2.713 -0.100 2.147 -4.024 -1.287 8.225
H 1.216 -1.359 2.188 1.278 -0.984 -0.110
H 0.795 0.336 2.123 -0.627 -1.063 0.715
H -0.003 -0.888 3.298 -0.053 0.413 0.885
H -0.494 -3.613 0.885 -1.732 1.617 0.643
H -2.151 -3.121 0.215 1.300 0.621 2.085
H -1.808 -3.083 2.086 -0.142 -0.264 -0.354
H -0.721 -0.994 -1.465 -1.217 -0.520 -1.740
H 0.852 -1.534 -0.811 -1.256 1.739 -0.176
H 1.516 0.624 -3.633 2.008 2.163 -3.381
H 0.369 3.012 -1.475 1.484 -1.365 -0.127
H 1.603 2.880 -2.731 -0.484 -1.689 1.617
H 2.130 2.090 0.084 -0.012 -0.295 2.352

Bond to hydrogen, length, relaxed length, force on H away from its neighbour:
C1–H12 1.080 1.090 0.368
C1–H13 1.270 1.091 -3.572
C1–H14 0.921 1.091 9.227
C3–H15 1.049 1.091 1.613
C3–H16 1.133 1.091 -1.325
C3–H17 1.067 1.091 0.754
C4–H18 1.191 1.090 -2.442
C4–H19 1.191 1.090 -2.505
C4–H20 1.096 1.091 -0.212
C5–H21 1.034 1.093 2.163
C5–H22 1.173 1.093 -2.075
N8–H23 0.935 1.014 4.484
C9–H24 1.205 1.092 -1.988
C9–H25 1.193 1.088 -2.306
C10–H26 1.043 1.102 2.129